Bonds broken and formed, calculated (gas phase, 298.15 K, bond dissociation enthalpies in kJ/mol, from a machine-learned potential, ±3 kJ/mol):

NC(=O)C1CCN(Cc2ccccc2)C(=O)C1 + chlorine, ClCl → NC(=O)C1CCN(C(Cl)c2ccccc2)C(=O)C1 + hydrogen chloride, Cl; broken C-H in NC(=O)C1CCN(Cc2ccccc2)C(=O)C1 368.9, Cl-Cl in chlorine, ClCl 242.0; formed C-Cl in NC(=O)C1CCN(C(Cl)c2ccccc2)C(=O)C1 306.0, H-Cl in hydrogen chloride, Cl 431.1; ΔH 610.9 - 737.1 = -126.2 kJ/mol

NC(=O)N1CCC(Cc2ccccc2)CC1=O + chlorine, ClCl → NC(=O)Cl + O=C1CC(Cc2ccccc2)CCN1Cl; broken C-N in NC(=O)N1CCC(Cc2ccccc2)CC1=O 418.7, Cl-Cl in chlorine, ClCl 242.0; formed C-Cl in NC(=O)Cl 353.2, N-Cl in O=C1CC(Cc2ccccc2)CCN1Cl 264.6; ΔH 660.7 - 617.8 = 42.9 kJ/mol

NC(=O)N1CCC(S)CC1=O + water, O → O=C(O)N1CCC(S)CC1=O + ammonia, N; broken C-N in NC(=O)N1CCC(S)CC1=O 433.9, O-H in water, O 496.4; formed C-O in O=C(O)N1CCC(S)CC1=O 474.0, N-H in ammonia, N 448.6; ΔH 930.3 - 922.6 = 7.7 kJ/mol